Calculated bond lengths and angles (gas phase, atoms numbered as in the SMILES, hydrogens last)

CS[C@H](O)[C@@H](O)CB(O)O:

bond: length (Å)
C1-S2: 1.805
S2-C3: 1.805
C3-O4: 1.419
C3-C5: 1.522
C5-O6: 1.431
C5-C7: 1.515
C7-B8: 1.583
B8-O9: 1.364
B8-O10: 1.359

angle: value (degrees)
C1-S2-C3: 100.7
S2-C3-O4: 112.4
S2-C3-C5: 115.2
O4-C3-C5: 105.3
C3-C5-O6: 107.9
C3-C5-C7: 113.9
O6-C5-C7: 107.8
C5-C7-B8: 114.4
C7-B8-O9: 117.9
C7-B8-O10: 123.2
O9-B8-O10: 118.9

CC(=O)C1=C[C@H]1Cc1ccccc1:

bond: length (Å)
C1-C2: 1.503
C2=O3: 1.214
C2-C4: 1.467
C4=C5: 1.302
C5-C6: 1.507
C6-C7: 1.526
C7-C8: 1.501
C8:C9: 1.395
C9:C10: 1.391
C10:C11: 1.391
C11:C12: 1.390
C12:C13: 1.391
C6-C4: 1.497
C13:C8: 1.394

angle: value (degrees)
C1-C2-O3: 123.1
C1-C2-C4: 115.9
O3-C2-C4: 120.9
C2-C4-C5: 148.5
C2-C4-C6: 146.4
C5-C4-C6: 64.7
C4-C5-C6: 63.9
C5-C6-C7: 121.7
C5-C6-C4: 51.4
C7-C6-C4: 121.4
C6-C7-C8: 112.6
C7-C8-C9: 120.3
C7-C8-C13: 120.9
C9-C8-C13: 118.7

CC(C)(C)O/N=C\c1cnnc(F)c1:

bond: length (Å)
C1-C2: 1.517
C2-C3: 1.517
C2-C4: 1.516
C2-O5: 1.458
O5-N6: 1.373
N6=C7: 1.284
C7-C8: 1.463
C8:C9: 1.411
C9:N10: 1.320
N10:N11: 1.341
N11:C12: 1.306
C12-F13: 1.329
C12:C14: 1.393
C14:C8: 1.382

angle: value (degrees)
C1-C2-C3: 112.0
C1-C2-C4: 111.4
C1-C2-O5: 109.3
C3-C2-C4: 111.4
C3-C2-O5: 109.6
C4-C2-O5: 102.7
C2-O5-N6: 110.8
O5-N6-C7: 113.4
N6-C7-C8: 130.9
C7-C8-C9: 116.9
C7-C8-C14: 127.3
C9-C8-C14: 115.8
C8-C9-N10: 124.9
C9-N10-N11: 119.0

c1nnc2ccc(CCC[C@H]3CCCCNCC3)nc2n1:

bond: length (Å)
C1:N2: 1.360
N2:N3: 1.304
N3:C4: 1.353
C4:C5: 1.416
C5:C6: 1.361
C6:C7: 1.431
C7-C8: 1.497
C8-C9: 1.539
C9-C10: 1.533
C10-C11: 1.537
C11-C12: 1.528
C12-C13: 1.534
C13-C14: 1.536
C14-C15: 1.526
C15-N16: 1.460
N16-C17: 1.467
C17-C18: 1.530
C7:N19: 1.315
N19:C20: 1.358
C20:N21: 1.346
N21:C1: 1.314
C20:C4: 1.410
C18-C11: 1.526

angle: value (degrees)
N2-C1-N21: 127.9
C1-N2-N3: 118.1
N2-N3-C4: 118.2
N3-C4-C5: 119.2
N3-C4-C20: 121.9
C5-C4-C20: 118.9
C4-C5-C6: 117.5
C5-C6-C7: 119.7
C6-C7-C8: 119.0
C6-C7-N19: 123.6
C8-C7-N19: 117.3
C7-C8-C9: 111.5
C8-C9-C10: 113.3
C9-C10-C11: 115.0

C=C(C#CC)CO/C=C\[S@](C)=O:

bond: length (Å)
C1=C2: 1.340
C2-C3: 1.428
C3#C4: 1.209
C4-C5: 1.458
C2-C6: 1.508
C6-O7: 1.427
O7-C8: 1.351
C8=C9: 1.334
C9-S10: 1.767
S10-C11: 1.797
S10=O12: 1.487

angle: value (degrees)
C1-C2-C3: 123.2
C1-C2-C6: 120.8
C3-C2-C6: 115.9
C2-C3-C4: 173.9
C3-C4-C5: 178.4
C2-C6-O7: 112.0
C6-O7-C8: 114.0
O7-C8-C9: 122.0
C8-C9-S10: 121.8
C9-S10-C11: 96.2
C9-S10-O12: 106.4
C11-S10-O12: 105.7